## Calculated effects of one substituent (isolated molecules, 298.15 K, ±0.6 kcal/mol)

### Bond dissociation enthalpy

{"substituent": "vinyl", "molecule": "C=CCOC(=O)CC(=O)OC", "product": "C=CCOC(=O)[CH]C(=O)OC + [H]", "bond_dissociation_enthalpy_kcal_per_mol": 95.8}
{"substituent": "chloro", "molecule": "COC(=O)CC(=O)OCCl", "product": "COC(=O)[CH]C(=O)OCCl + [H]", "bond_dissociation_enthalpy_kcal_per_mol": 96.5}
{"substituent": "H", "molecule": "COC(=O)CC(=O)OC", "product": "COC(=O)[CH]C(=O)OC + [H]", "bond_dissociation_enthalpy_kcal_per_mol": 96.6}
{"substituent": "phenyl", "molecule": "COC(=O)CC(=O)OCc1ccccc1", "product": "COC(=O)[CH]C(=O)OCc1ccccc1 + [H]", "bond_dissociation_enthalpy_kcal_per_mol": 97.1}
{"substituent": "hydroxymethyl", "molecule": "COC(=O)CC(=O)OCCO", "product": "COC(=O)[CH]C(=O)OCCO + [H]", "bond_dissociation_enthalpy_kcal_per_mol": 97.1}

{"substituent": "methoxycarbonyl", "molecule": "COC(=O)COC(=O)C(O)Cc1ccccc1", "product": "COC(=O)COC(=O)[CH]Cc1ccccc1 + [OH]", "bond_dissociation_enthalpy_kcal_per_mol": 90.4}
{"substituent": "H", "molecule": "COC(=O)C(O)Cc1ccccc1", "product": "COC(=O)[CH]Cc1ccccc1 + [OH]", "bond_dissociation_enthalpy_kcal_per_mol": 90.9}
{"substituent": "methyl", "molecule": "CCOC(=O)C(O)Cc1ccccc1", "product": "CCOC(=O)[CH]Cc1ccccc1 + [OH]", "bond_dissociation_enthalpy_kcal_per_mol": 91.2}
{"substituent": "aminomethyl", "molecule": "NCCOC(=O)C(O)Cc1ccccc1", "product": "NCCOC(=O)[CH]Cc1ccccc1 + [OH]", "bond_dissociation_enthalpy_kcal_per_mol": 91.4}
{"substituent": "acetamido", "molecule": "CC(=O)NCOC(=O)C(O)Cc1ccccc1", "product": "CC(=O)NCOC(=O)[CH]Cc1ccccc1 + [OH]", "bond_dissociation_enthalpy_kcal_per_mol": 91.4}

### Hydrolysis of the C(=O)-O bond with O

{"substituent": "carbamoyl", "molecule": "CS(=O)(=O)CNC(=O)OCC(N)=O", "product": "CS(=O)(=O)CNC(=O)O + NC(=O)CO", "reaction_enthalpy_kcal_per_mol": 0.7}
{"substituent": "trifluoromethyl", "molecule": "CS(=O)(=O)CNC(=O)OCC(F)(F)F", "product": "CS(=O)(=O)CNC(=O)O + OCC(F)(F)F", "reaction_enthalpy_kcal_per_mol": 1.6}
{"substituent": "ethynyl", "molecule": "C#CCOC(=O)NCS(C)(=O)=O", "product": "C#CCO + CS(=O)(=O)CNC(=O)O", "reaction_enthalpy_kcal_per_mol": 3.1}
{"substituent": "tert-butyl", "molecule": "CC(C)(C)COC(=O)NCS(C)(=O)=O", "product": "CC(C)(C)CO + CS(=O)(=O)CNC(=O)O", "reaction_enthalpy_kcal_per_mol": 5.0}
{"substituent": "phenyl", "molecule": "CS(=O)(=O)CNC(=O)OCc1ccccc1", "product": "CS(=O)(=O)CNC(=O)O + OCc1ccccc1", "reaction_enthalpy_kcal_per_mol": 5.4}